## Enthalpies of isomers of C14H25F3Si (computed, isolated molecules, 298.15 K, ±1.2 kJ/mol)

isomer	relative enthalpy (kJ/mol)
C[Si](C)(C)[C@H]1CC[C@H]2C[C@@H](C(F)(F)F)CC[C@H]2C1	33
C[Si](C)(C)[C@H]1CC[C@H]2C[C@H](C(F)(F)F)CC[C@@H]2C1	26
C[Si](C)(C)[C@H]1CC[C@H]2C[C@H](C(F)(F)F)CC[C@H]2C1	24
C[Si](C)(C)[C@H]1CC[C@H]2C[C@@H](C(F)(F)F)CC[C@@H]2C1	0